# Geometry of NC(=O)CCc1cccc(N)c1, C9H12N2O, calculated (gas phase, Å, at the energy minimum)

24
NC(=O)CCc1cccc(N)c1 C9H12N2O
C 0.968 0.058 -2.250
O 0.185 2.307 -2.049
C 1.019 1.480 -1.732
H -0.595 -1.083 3.495
H 2.034 2.667 -0.445
C -0.358 -0.605 -1.858
H 0.279 -2.938 2.127
H 1.807 -0.529 -1.875
C -0.015 -1.927 0.258
H -2.076 1.883 2.086
H 1.048 0.110 -3.336
N -1.462 1.252 2.574
H -0.422 -1.580 -2.341
H -1.837 0.995 3.471
C -1.022 0.172 1.804
C -0.471 -0.766 -0.366
C -0.975 0.273 0.412
H -1.322 1.179 -0.071
H 2.589 1.038 -0.483
H 0.369 -2.745 -0.338
N 2.059 1.776 -0.908
H -1.172 0.013 -2.235
C -0.562 -0.994 2.417
C -0.067 -2.035 1.643

Rotational constants (GHz): 1.439, 0.670, 0.548